Calculated bonds broken and formed (isolated molecules, 298.15 K, bond dissociation enthalpies in kcal/mol, ±0.5 kcal/mol)

C=C(C)C(=N)CC(N)=O + Cl (hydrogen chloride) → N=C(Cl)CC(N)=O + C=CC (propene): ΔH 11.9 kcal/mol
  broken: C-C in C=C(C)C(=N)CC(N)=O 98.7, Cl-H in Cl (hydrogen chloride) 103.0
  formed: C-Cl in N=C(Cl)CC(N)=O 82.2, C-H in C=CC (propene) 107.6

CC(O)C(=O)CC=O + Br (hydrogen bromide) → CC(O)C(=O)Br + CC=O (acetaldehyde): ΔH -0.3 kcal/mol
  broken: C-C in CC(O)C(=O)CC=O 77.2, Br-H in Br (hydrogen bromide) 87.2
  formed: C-Br in CC(O)C(=O)Br 69.4, C-H in CC=O (acetaldehyde) 95.3